Computed isomers (isolated molecules, 298.15 K):

**C7H9NO3 (±0.2 kcal/mol)**

isomer	enthalpy above the lowest of these (kcal/mol)
N#CC[C@@H](O)C(=O)C[C@@H]1CO1	0.0
N#CC[C@@H](O)C(=O)C[C@H]1CO1	0.0

**C7H12O2S (±0.2 kcal/mol)**

isomer	enthalpy above the lowest of these (kcal/mol)
C[S@@](=O)[C@@H]1O[C@H]1C1CCC1	0.0
C[S@@](=O)[C@H]1O[C@@H]1C1CCC1	0.4
C[S@@](=O)[C@H]1O[C@H]1C1CCC1	1.6
C[S@@](=O)[C@@H]1O[C@@H]1C1CCC1	2.7

**C5H6ClNO3 (±0.2 kcal/mol)**

isomer	enthalpy above the lowest of these (kcal/mol)
NC(=O)/C=C/C(=O)OCCl	0.0
NC(=O)/C=C\C(=O)OCCl	2.3

**C10H16F3NO2 (±0.3 kcal/mol)**

isomer	enthalpy above the lowest of these (kcal/mol)
C=C[C@@]1(C(F)(F)F)NCC[C@@H](OC)[C@@H]1CO	0.0
C=C[C@@]1(C(F)(F)F)NCC[C@@H](OC)[C@H]1CO	0.1
C=C[C@@]1(C(F)(F)F)NCC[C@H](OC)[C@H]1CO	0.6
C=C[C@@]1(C(F)(F)F)NCC[C@H](OC)[C@@H]1CO	1.1

**C4H8N2O3S (±0.2 kcal/mol)**

isomer	enthalpy above the lowest of these (kcal/mol)
O=[N+]([O-])N[C@@H]1C[C@H](S)CO1	0.0
O=[N+]([O-])N[C@@H]1C[C@@H](S)CO1	0.0

**C9H13F3O5S2 (±0.3 kcal/mol)**

isomer	enthalpy above the lowest of these (kcal/mol)
COC(=O)[C@@]1(O)SC[C@H](S(C)(=O)=O)C[C@@H]1C(F)(F)F	0.0
COC(=O)[C@@]1(O)SC[C@@H](S(C)(=O)=O)C[C@H]1C(F)(F)F	2.1
COC(=O)[C@@]1(O)SC[C@H](S(C)(=O)=O)C[C@H]1C(F)(F)F	4.9

**C13H11FN2O (±0.3 kcal/mol)**

isomer	enthalpy above the lowest of these (kcal/mol)
O/N=C(\Cc1ccc(F)cc1)c1ccncc1	0.0
O/N=C(/Cc1ccc(F)cc1)c1ccncc1	2.0

**C10H7N3OS (±0.7 kcal/mol)**

isomer	enthalpy above the lowest of these (kcal/mol)
O=C(Sc1ccncn1)c1ccccn1	0.0
C#C[C@@H](c1cncc(O)c1)c1ncsn1	40.6